**Bonds broken and formed, computed (gas phase, 298.15 K, bond dissociation enthalpies in kJ/mol, ±2 kJ/mol)**

FC(F)(F)c1cccc(Br)c1 + hydrogen ([H][H]) → hydrogen bromide (Br) + trifluoromethylbenzene (FC(F)(F)c1ccccc1); broken Br-C in FC(F)(F)c1cccc(Br)c1 341.9, H-H in hydrogen ([H][H]) 435.4; formed Br-H in hydrogen bromide (Br) 364.7, C-H in trifluoromethylbenzene (FC(F)(F)c1ccccc1) 474.0; ΔH 777.3 - 838.7 = -61.4 kJ/mol

Fc1cccc(F)c1 + ammonia (N) → NF + fluorobenzene (Fc1ccccc1); broken F-C in Fc1cccc(F)c1 528.0, N-H in ammonia (N) 448.6; formed F-N in NF 291.8, C-H in fluorobenzene (Fc1ccccc1) 472.6; ΔH 976.6 - 764.4 = 212.2 kJ/mol